Computed proton affinities (isolated molecules, 298.15 K, ±0.5 kcal/mol)

CSC1CC(C(C)=O)CO1:

| ion formed | atom | proton affinity (kcal/mol) |
| --- | --- | --- |
| CSC1CC(C(C)=[OH+])CO1 | O | 207.7 |
| CSC1CC(C(C)=O)C[OH+]1 | O | 207.3 |
| C[SH+]C1CC(C(C)=O)CO1 | S | 203.8 |

CN=CN(C)C:

| ion formed | atom | proton affinity (kcal/mol) |
| --- | --- | --- |
| C[NH+]=CN(C)C | N | 239.3 |

CS(=O)(=O)CNC(=O)C(N)C#N:

| ion formed | atom | proton affinity (kcal/mol) |
| --- | --- | --- |
| CS(=O)(=O)CNC(=O)C([NH3+])C#N | N | 207.3 |
| CS(=O)(=O)CNC(=[OH+])C(N)C#N | O | 204.1 |
| CS(=O)(=O)CNC(=O)C(N)C#[NH+] | N | 191.6 |

O=Cc1c[nH]c2cc(Cl)ccc12:

| ion formed | atom | proton affinity (kcal/mol) |
| --- | --- | --- |
| [OH+]=Cc1c[nH]c2cc(Cl)ccc12 | O | 212.9 |